# Isomers (computed, isolated molecules, 298.15 K, machine-learned potential, ±0.01 eV)

## C13H19N7

isomer: enthalpy above the lowest of these (eV)
C(=C(/CCCc1cn[nH]n1)c1nn[nH]n1)/C1CCCC1: 0.000
C(=C(\CCCc1cn[nH]n1)c1nn[nH]n1)/C1CCCC1: 0.026

## C5H9ClO

CCO[C@H]1C[C@@H]1Cl: 0.000
CCO[C@H]1C[C@H]1Cl: 0.059

## C9H16O2S

CC(C)[C@H]1CC[C@@H]([S@@](C)=O)C1=O: 0.000
CC(C)[C@H]1CC[C@@H]([S@](C)=O)C1=O: 0.013
CC(C)[C@H]1CC[C@H]([S@@](C)=O)C1=O: 0.028
CC(C)[C@H]1CC[C@H]([S@](C)=O)C1=O: 0.038